Calculated reaction enthalpies from bond strengths (isolated molecules, 298.15 K, bond dissociation enthalpies in kJ/mol, from a machine-learned potential, ±2 kJ/mol)

COC(=O)c1nc(CO)co1 + C (methane) → COC(C)=O (methyl acetate) + OCc1cocn1: ΔH -0.1 kJ/mol
  broken: C-C in COC(=O)c1nc(CO)co1 455.0, C-H in C (methane) 438.0
  formed: C-C in COC(C)=O (methyl acetate) 395.3, C-H in OCc1cocn1 497.8

COC(=O)c1nc(OC(C)=O)co1 + OO (hydrogen peroxide) → COC(=O)c1nc(O)co1 + CC(=O)OO (peracetic acid): ΔH -31.4 kJ/mol
  broken: C-O in COC(=O)c1nc(OC(C)=O)co1 445.1, O-O in OO (hydrogen peroxide) 209.5
  formed: C-O in COC(=O)c1nc(O)co1 494.4, O-O in CC(=O)OO (peracetic acid) 191.6

COc1coc(C(C)=O)n1 + O (water) → CO (methanol) + COc1coc(C=O)n1: ΔH 94.7 kJ/mol
  broken: C-C in COc1coc(C(C)=O)n1 371.1, O-H in O (water) 496.4
  formed: C-O in CO (methanol) 384.1, C-H in COc1coc(C=O)n1 388.7

COc1coc(C=O)n1 + S (hydrogen sulfide) → CS (methanethiol) + O=Cc1nc(O)co1: ΔH -26.7 kJ/mol
  broken: C-O in COc1coc(C=O)n1 263.5, S-H in S (hydrogen sulfide) 380.5
  formed: C-S in CS (methanethiol) 311.1, O-H in O=Cc1nc(O)co1 359.6